Enthalpies of isomers, computed (isolated molecules, 298.15 K):

C8H10O (±0.19 kcal/mol):

| isomer | ΔH relative to the lowest isomer listed (kcal/mol) |
| --- | --- |
| C#CC/C=C\CC(C)=O | 1.1 |
| C#CC/C=C/CC(C)=O | 0.0 |

C9H17N2PS (±0.6 kcal/mol):

| isomer | ΔH relative to the lowest isomer listed (kcal/mol) |
| --- | --- |
| CN(C)c1cc(SCP(C)C)c[nH]1 | 23.8 |
| CC(C)[C@H](c1cnc(N)s1)P(C)C | 0.0 |

C8H14Si (±0.19 kcal/mol):

| isomer | ΔH relative to the lowest isomer listed (kcal/mol) |
| --- | --- |
| C=C(/C=C\[SiH3])C1CCC1 | 3.4 |
| C=C(/C=C/[SiH3])C1CCC1 | 0.0 |

C10H12O6S (±0.7 kcal/mol):

| isomer | ΔH relative to the lowest isomer listed (kcal/mol) |
| --- | --- |
| CS(=O)(=O)COC(=O)OCOc1ccccc1 | 19.6 |
| O=C(COS(=O)(=O)O)OCCc1ccccc1 | 0.0 |